Computed enthalpies of isomers (isolated molecules, 298.15 K, ±0.018 eV)

C7H3F6N3O3

isomer: ΔH relative to the lowest isomer listed (eV)
- O/N=C/c1nc(OC(F)(F)F)ncc1OC(F)(F)F: 0.000
- O/N=C\c1nc(OC(F)(F)F)ncc1OC(F)(F)F: 0.064

C8H10O3S

- CS(=O)(=O)/C=C/Cc1ccco1: 0.000
- C[S@](=O)[C@H](O)/C=C/c1ccco1: 0.272
- C#C/C=C\[C@H](OC=C)S(C)(=O)=O: 2.136